Proton affinities, calculated (gas phase, 298.15 K, from a machine-learned potential, ±1.8 kJ/mol)

Oc1cc(C(F)(F)F)on1:

ion formed: atom | proton affinity (kJ/mol)
Oc1cc(C(F)(F)F)o[nH+]1: N | 813
[OH2+]c1cc(C(F)(F)F)on1: O | 639

Oc1cc(C2CC2)no1:

Oc1cc(C2CC2)[nH+]o1: N | 896
[OH2+]c1cc(C2CC2)no1: O | 668

Oc1cc(Cl)no1:

Oc1cc(Cl)[nH+]o1: N | 842
[OH2+]c1cc(Cl)no1: O | 630

Oc1cc(Cl)on1:

Oc1cc(Cl)o[nH+]1: N | 839
[OH2+]c1cc(Cl)on1: O | 660

Oc1cc(F)no1:

Oc1cc(F)[nH+]o1: N | 827
[OH2+]c1cc(F)no1: O | 621

Oc1cc(S)no1:

Oc1cc([SH2+])no1: S | 738
[OH2+]c1cc(S)no1: O | 647

Oc1cc(S)on1:

Oc1cc(S)o[nH+]1: N | 862
Oc1cc([SH2+])on1: S | 719
[OH2+]c1cc(S)on1: O | 678

Sc1cc(Br)no1:

Sc1cc(Br)[nH+]o1: N | 847
[SH2+]c1cc(Br)no1: S | 706

Sc1cc(Br)on1:

Sc1cc(Br)o[nH+]1: N | 844
[SH2+]c1cc(Br)on1: S | 723

Sc1cc(Cl)no1:

Sc1cc(Cl)[nH+]o1: N | 842
[SH2+]c1cc(Cl)no1: S | 703

c1ccc(Cc2cc(C3CC3)no2)cc1:

c1ccc(Cc2cc(C3CC3)[nH+]o2)cc1: N | 914

BrC#Cc1ccncn1:

BrC#Cc1ccnc[nH+]1: N | 900
BrC#Cc1cc[nH+]cn1: N | 900